Enthalpies of isomers (computed, gas phase, 298.15 K)

**C9H10BClO2 (±0.6 kcal/mol)**

isomer,relative enthalpy (kcal/mol)
OB(O)C/C=C/c1ccc(Cl)cc1,0.4
OB(O)c1cccc(/C=C/CCl)c1,0.4
OB(O)/C=C/c1cccc(CCl)c1,0.0

**C11H18N3O5PS (±0.3 kcal/mol)**

isomer,relative enthalpy (kcal/mol)
C[C@@H]1[C@H](C(=O)OCOc2nnns2)CO[C@@]1(CO)P(C)C,3.0
C[C@@H]1[C@@H](C(=O)OCOc2nnns2)CO[C@]1(CO)P(C)C,2.5
C[C@@H]1[C@@H](C(=O)OCOc2nnns2)CO[C@@]1(CO)P(C)C,0.1
C[C@@H]1[C@H](C(=O)OCOc2nnns2)CO[C@]1(CO)P(C)C,0.0

**C12H16N2O (±0.2 kcal/mol)**

isomer,relative enthalpy (kcal/mol)
CN(C)[C@@H]1CC[C@@H](c2ccncc2)C1=O,0.6
CN(C)[C@@H]1CC[C@H](c2ccncc2)C1=O,0.0

**C12H12F2O2 (±0.3 kcal/mol)**

isomer,relative enthalpy (kcal/mol)
O=C(/C=C\[C@@H](O)Cc1ccccc1)C(F)F,0.7
O=C(/C=C/[C@@H](O)Cc1ccccc1)C(F)F,0.0